Bonds broken and formed, computed (isolated molecules, 298.15 K, bond dissociation enthalpies in kJ/mol, ±2 kJ/mol)

CCCCCCC(C)(C)C + chloromethane (CCl) → CCCCCC(C)(C)C + chloroethane (CCCl): ΔH -8.5 kJ/mol
  broken: C-C in CCCCCCC(C)(C)C 369.9, C-Cl in chloromethane (CCl) 349.7
  formed: C-C in CCCCCC(C)(C)C 373.9, C-Cl in chloroethane (CCCl) 354.2